## Effects of one substituent (computed, isolated molecules, 298.15 K, machine-learned potential, ±0.03 eV)

### Addition of bromine to the C=C bond with BrBr

substituent: molecule; product; reaction enthalpy (eV)
H: C=CCOC(=O)CCC; CCCC(=O)OCC(Br)CBr; -1.285
hydroxymethyl: C=CC(CO)OC(=O)CCC; CCCC(=O)OC(CO)C(Br)CBr; -1.278
acetyl: C=CC(OC(=O)CCC)C(C)=O; CCCC(=O)OC(C(C)=O)C(Br)CBr; -1.242
ethyl: C=CC(CC)OC(=O)CCC; CCCC(=O)OC(CC)C(Br)CBr; -1.237
cyclobutyl: C=CC(OC(=O)CCC)C1CCC1; CCCC(=O)OC(C(Br)CBr)C1CCC1; -1.227
methoxymethyl: C=CC(COC)OC(=O)CCC; CCCC(=O)OC(COC)C(Br)CBr; -1.203
trifluoromethyl: C=CC(OC(=O)CCC)C(F)(F)F; CCCC(=O)OC(C(Br)CBr)C(F)(F)F; -1.102

### Bond dissociation enthalpy

substituent: molecule; product; bond dissociation enthalpy (eV)
cyclopropyl: O=C(CC1CC1)c1cccc(CO)c1; O=C(CC1CC1)c1c[c]cc(CO)c1 + [H]; 4.876
benzyl: O=C(CCc1ccccc1)c1cccc(CO)c1; O=C(CCc1ccccc1)c1c[c]cc(CO)c1 + [H]; 4.884
isopropyl: CC(C)CC(=O)c1cccc(CO)c1; CC(C)CC(=O)c1c[c]cc(CO)c1 + [H]; 4.887
amino: NCC(=O)c1cccc(CO)c1; NCC(=O)c1c[c]cc(CO)c1 + [H]; 4.891
hydroxymethyl: O=C(CCO)c1cccc(CO)c1; O=C(CCO)c1c[c]cc(CO)c1 + [H]; 4.894
methylsulfonyl: CS(=O)(=O)CC(=O)c1cccc(CO)c1; CS(=O)(=O)CC(=O)c1c[c]cc(CO)c1 + [H]; 4.896
cyano: N#CCC(=O)c1cccc(CO)c1; N#CCC(=O)c1c[c]cc(CO)c1 + [H]; 4.899
carbamoyl: NC(=O)CC(=O)c1cccc(CO)c1; NC(=O)CC(=O)c1c[c]cc(CO)c1 + [H]; 4.900

substituent: molecule; product; bond dissociation enthalpy (eV)
carbamoyl: NC(=O)c1ccc2cccc(CO)c2c1; NC(=O)c1[c]cc2cccc(CO)c2c1 + [H]; 4.873
ethyl: CCc1ccc2cccc(CO)c2c1; CCc1[c]cc2cccc(CO)c2c1 + [H]; 4.876
H: OCc1cccc2ccccc12 (1-hydroxymethylnaphthalene); OCc1cccc2c[c]ccc12 + [H]; 4.890
acetoxy: CC(=O)Oc1ccc2cccc(CO)c2c1; CC(=O)Oc1[c]cc2cccc(CO)c2c1 + [H]; 4.948
hydroxymethyl: OCc1ccc2cccc(CO)c2c1; OCc1[c]cc2cccc(CO)c2c1 + [H]; 4.955
methoxy: COc1ccc2cccc(CO)c2c1; COc1[c]cc2cccc(CO)c2c1 + [H]; 4.971
hydroxy: OCc1cccc2ccc(O)cc12; OCc1cccc2c[c]c(O)cc12 + [H]; 4.978
fluoro: OCc1cccc2ccc(F)cc12; OCc1cccc2c[c]c(F)cc12 + [H]; 4.993